Calculated positions (Å), relaxed molecules. Atoms in the order of the SMILES, hydrogens last

**C=CO[C@H](/C=C/c1ccccc1)SC**

atom x y z
C1 -2.88 3.40 1.36
C2 -1.94 3.25 0.44
O3 -1.30 2.06 0.26
C4 -0.19 2.10 -0.60
C5 0.27 0.71 -0.89
C6 -0.20 -0.38 -0.28
C7 0.25 -1.76 -0.52
C8 1.35 -2.08 -1.32
C9 1.73 -3.40 -1.53
C10 1.01 -4.43 -0.93
C11 -0.08 -4.13 -0.13
C12 -0.45 -2.81 0.08
S13 1.18 3.09 0.08
C14 1.44 2.19 1.62
H15 -3.38 4.35 1.46
H16 -3.16 2.58 2.01
H17 -1.62 4.05 -0.22
H18 -0.44 2.62 -1.53
H19 1.05 0.65 -1.64
H20 -0.99 -0.26 0.45
H21 1.93 -1.29 -1.78
H22 2.58 -3.62 -2.15
H23 1.30 -5.46 -1.09
H24 -0.64 -4.93 0.34
H25 -1.30 -2.58 0.71
H26 0.52 2.20 2.21
H27 1.75 1.17 1.43
H28 2.22 2.72 2.16

Bonds of each atom but hydrogen, with their lengths:
C1: C2 1.32, H15 1.08, H16 1.08
C2: C1 1.32, O3 1.36, H17 1.09
O3: C2 1.36, C4 1.40
C4: O3 1.40, C5 1.49, S13 1.82, H18 1.09
C5: C4 1.49, C6 1.33, H19 1.08
C6: C5 1.33, C7 1.47, H20 1.08
C7: C6 1.47, C8 1.40, C12 1.40
C8: C7 1.40, C9 1.39, H21 1.08
C9: C8 1.39, C10 1.39, H22 1.07
C10: C9 1.39, C11 1.38, H23 1.08
C11: C10 1.38, C12 1.39, H24 1.08
C12: C7 1.40, C11 1.39, H25 1.08
S13: C4 1.82, C14 1.80
C14: S13 1.80, H26 1.09, H27 1.08, H28 1.09

Double bonds: C1=C2, C5=C6
Aromatic bonds: C7:C8, C7:C12, C8:C9, C9:C10, C10:C11, C11:C12

**O=C(O)CCOC(=O)OCS**

atom x y z
O1 -0.79 -2.40 -2.76
C2 0.13 -1.64 -2.59
O3 1.29 -1.74 -3.26
C4 0.13 -0.49 -1.62
C5 -1.17 -0.43 -0.86
O6 -1.21 0.74 -0.02
C7 -0.53 0.62 1.12
O8 0.09 -0.34 1.49
O9 -0.67 1.77 1.79
C10 0.07 1.81 3.02
S11 1.84 2.07 2.80
H12 1.20 -2.50 -3.85
H13 0.30 0.43 -2.18
H14 0.97 -0.61 -0.94
H15 -2.02 -0.32 -1.53
H16 -1.31 -1.32 -0.25
H17 -0.11 0.90 3.58
H18 -0.32 2.68 3.54
H19 2.12 0.79 2.53

Bonds of each atom but hydrogen, with their lengths:
O1: C2 1.21
C2: O1 1.21, O3 1.34, C4 1.50
O3: C2 1.34, H12 0.97
C4: C2 1.50, C5 1.51, H13 1.09, H14 1.09
C5: C4 1.51, O6 1.44, H15 1.09, H16 1.09
O6: C5 1.44, C7 1.33
C7: O6 1.33, O8 1.20, O9 1.34
O8: C7 1.20
O9: C7 1.34, C10 1.44
C10: O9 1.44, S11 1.80, H17 1.08, H18 1.09
S11: C10 1.80, H19 1.34

Double bonds: O1=C2, C7=O8